**Computed isomers (isolated molecules, 298.15 K)**

**C8H16O2S (±0.2 kcal/mol)**

{"isomer": "OCC[C@H]1CSC[C@H](CO)C1", "relative_enthalpy_kcal_per_mol": 0.4}
{"isomer": "OCC[C@H]1CSC[C@@H](CO)C1", "relative_enthalpy_kcal_per_mol": 0.0}

**C9H15NO3 (±0.2 kcal/mol)**

{"isomer": "CC(C)(C)CC(=O)/C=C/C[N+](=O)[O-]", "relative_enthalpy_kcal_per_mol": 0.2}
{"isomer": "CC(C)(C)CC(=O)/C=C\\C[N+](=O)[O-]", "relative_enthalpy_kcal_per_mol": 0.0}

**C20H23O3P (±0.3 kcal/mol)**

{"isomer": "CC(=O)c1ccc2cc(C(=O)O[C@H]3CC[C@@H](P(C)C)C3)ccc2c1", "relative_enthalpy_kcal_per_mol": 1.0}
{"isomer": "CC(=O)c1ccc2cc(C(=O)O[C@H]3CC[C@H](P(C)C)C3)ccc2c1", "relative_enthalpy_kcal_per_mol": 0.0}

**C12H14O3 (±0.7 kcal/mol)**

{"isomer": "CO[C@H]1C(=O)OC[C@H]1Cc1ccccc1", "relative_enthalpy_kcal_per_mol": 12.5}
{"isomer": "COC[C@H]1COC(=O)[C@@H]1c1ccccc1", "relative_enthalpy_kcal_per_mol": 11.4}
{"isomer": "COc1ccc([C@H]2COC(=O)[C@@H]2C)cc1", "relative_enthalpy_kcal_per_mol": 6.3}
{"isomer": "O=C1OC[C@H](CCO)[C@H]1c1ccccc1", "relative_enthalpy_kcal_per_mol": 1.9}
{"isomer": "Cc1ccc([C@H]2C(=O)OC[C@@H]2CO)cc1", "relative_enthalpy_kcal_per_mol": 0.0}

**C13H12O3 (±0.7 kcal/mol)**

{"isomer": "COC(=O)Cc1cccc(-c2ccco2)c1", "relative_enthalpy_kcal_per_mol": 2.8}
{"isomer": "CC(=O)OCc1cccc(-c2ccco2)c1", "relative_enthalpy_kcal_per_mol": 0.0}

**C6H8OS (±0.18 kcal/mol)**

{"isomer": "C#CC/C=C\\[S@](C)=O", "relative_enthalpy_kcal_per_mol": 3.7}
{"isomer": "C#CC/C=C/[S@](C)=O", "relative_enthalpy_kcal_per_mol": 0.0}